# Calculated reaction thermochemistry (gas phase, 298.15 K, ±4 kJ/mol)

{"reaction": "COCC(c1ccncc1)c1ccc([N+](=O)[O-])cc1 + water, O -> COCC(c1ccccc1)c1ccncc1 + nitric acid, O[N+](=O)[O-]", "type": "reverse of the nitration of the aromatic ring with nitric acid", "delta_h_kj_per_mol": 127.0}